**Conformers, calculated (isolated molecules, atoms numbered as in the SMILES, hydrogens last, ±0.4 kJ/mol)**

O=[N+]([O-])/C(=N\O)c1ccsc1:

{"conformer": "1", "shape": "O1-N2-C4-N5 91°; C4-N5-O6-H12 180°; N2-C4-C7-C8 -180°", "delta_e_kj_per_mol": 0.0}
{"conformer": "2", "shape": "O1-N2-C4-N5 90°; C4-N5-O6-H12 -180°; N2-C4-C7-C8 0°", "delta_e_kj_per_mol": 3.8}

O=[N+]([O-])[C@H](/C=C(/CCO)c1cnccn1)c1ncns1:

{"conformer": "1", "shape": "O1-N2-C4-C5 -180°; N2-C4-C5-C6 146°; C5-C6-C7-C8 -95°; C6-C7-C8-O9 63°; C7-C8-O9-H27 -63°; hydrogen bond O9-H···N17 2.12 Å", "delta_e_kj_per_mol": 0.0}
{"conformer": "2", "shape": "O1-N2-C4-C5 14°; N2-C4-C5-C6 83°; C5-C6-C7-C8 94°; C6-C7-C8-O9 -64°; C7-C8-O9-H27 63°", "delta_e_kj_per_mol": 5.7}
{"conformer": "3", "shape": "O1-N2-C4-C5 66°; N2-C4-C5-C6 141°; C5-C6-C7-C8 -109°; C6-C7-C8-O9 63°; C7-C8-O9-H27 -67°", "delta_e_kj_per_mol": 11.5}
{"conformer": "4", "shape": "O1-N2-C4-C5 -133°; N2-C4-C5-C6 106°; C5-C6-C7-C8 -74°; C6-C7-C8-O9 -65°; C7-C8-O9-H27 173°", "delta_e_kj_per_mol": 17.0}
{"conformer": "5", "shape": "O1-N2-C4-C5 -116°; N2-C4-C5-C6 152°; C5-C6-C7-C8 -11°; C6-C7-C8-O9 72°; C7-C8-O9-H27 177°", "delta_e_kj_per_mol": 17.5}

O=[N+]([O-])[C@H](/C=C(\CCO)c1cnccn1)c1ncns1:

{"conformer": "1", "shape": "O1-N2-C4-C5 -103°; N2-C4-C5-C6 137°; C5-C6-C7-C8 113°; C6-C7-C8-O9 -50°; C7-C8-O9-H27 -47°; hydrogen bond O9-H···N17 2.07 Å", "delta_e_kj_per_mol": 0.0}
{"conformer": "2", "shape": "O1-N2-C4-C5 -110°; N2-C4-C5-C6 122°; C5-C6-C7-C8 92°; C6-C7-C8-O9 -66°; C7-C8-O9-H27 178°", "delta_e_kj_per_mol": 8.8}
{"conformer": "3", "shape": "O1-N2-C4-C5 -104°; N2-C4-C5-C6 127°; C5-C6-C7-C8 95°; C6-C7-C8-O9 56°; C7-C8-O9-H27 57°", "delta_e_kj_per_mol": 10.7}
{"conformer": "4", "shape": "O1-N2-C4-C5 -177°; N2-C4-C5-C6 109°; C5-C6-C7-C8 -85°; C6-C7-C8-O9 -77°; C7-C8-O9-H27 28°; hydrogen bond O9-H···N15 1.93 Å", "delta_e_kj_per_mol": 11.1}
{"conformer": "5", "shape": "O1-N2-C4-C5 62°; N2-C4-C5-C6 140°; C5-C6-C7-C8 -99°; C6-C7-C8-O9 63°; C7-C8-O9-H27 98°", "delta_e_kj_per_mol": 13.2}

O=[N+]([O-])[C@H](/C=N/O)Sc1cc[nH]c1NS(=O)(=O)c1ncccc1F:

{"conformer": "1", "shape": "O1-N2-C4-C5 30°; N2-C4-C5-N6 -138°; C5-N6-O7-H27 -168°; N2-C4-S8-C9 60°; C4-S8-C9-C10 -91°; hydrogen bond O7-H···O16 2.01 Å; hydrogen bond N12-H···O17 2.10 Å; hydrogen bond N14-H···N6 1.90 Å", "delta_e_kj_per_mol": 0.0}
{"conformer": "2", "shape": "O1-N2-C4-C5 -131°; N2-C4-C5-N6 124°; C5-N6-O7-H27 179°; N2-C4-S8-C9 -61°; C4-S8-C9-C10 87°; hydrogen bond N12-H···O17 2.19 Å", "delta_e_kj_per_mol": 8.6}
{"conformer": "3", "shape": "O1-N2-C4-C5 4°; N2-C4-C5-N6 115°; C5-N6-O7-H27 -180°; N2-C4-S8-C9 -119°; C4-S8-C9-C10 -117°; hydrogen bond N12-H···O16 2.13 Å; hydrogen bond N14-H···O3 1.98 Å", "delta_e_kj_per_mol": 9.6}
{"conformer": "4", "shape": "O1-N2-C4-C5 -171°; N2-C4-C5-N6 117°; C5-N6-O7-H27 180°; N2-C4-S8-C9 62°; C4-S8-C9-C10 90°; hydrogen bond N12-H···O16 2.19 Å", "delta_e_kj_per_mol": 15.7}

O=[N+]([O-])[C@H](CC[C@H]1CCNN1)O/N=C\c1cnncn1:

{"conformer": "1", "shape": "O1-N2-C4-C5 101°; N2-C4-C5-C6 -177°; C4-C5-C6-C7 -51°; C5-C6-C7-C8 -172°; N2-C4-O12-N13 -78°", "delta_e_kj_per_mol": 0.0}
{"conformer": "2", "shape": "O1-N2-C4-C5 -78°; N2-C4-C5-C6 169°; C4-C5-C6-C7 70°; C5-C6-C7-C8 58°; N2-C4-O12-N13 -77°", "delta_e_kj_per_mol": 2.7}
{"conformer": "3", "shape": "O1-N2-C4-C5 -96°; N2-C4-C5-C6 60°; C4-C5-C6-C7 178°; C5-C6-C7-C8 65°; N2-C4-O12-N13 -73°", "delta_e_kj_per_mol": 4.0}
{"conformer": "4", "shape": "O1-N2-C4-C5 -69°; N2-C4-C5-C6 -49°; C4-C5-C6-C7 -60°; C5-C6-C7-C8 -173°; N2-C4-O12-N13 -158°", "delta_e_kj_per_mol": 4.9}
{"conformer": "5", "shape": "O1-N2-C4-C5 -95°; N2-C4-C5-C6 63°; C4-C5-C6-C7 79°; C5-C6-C7-C8 -175°; N2-C4-O12-N13 -156°; hydrogen bond N10-H···O1 2.26 Å", "delta_e_kj_per_mol": 5.8}

O=[N+]([O-])[C@H](CC[C@@H]1CCNN1)O/N=C/c1cnncn1:

{"conformer": "1", "shape": "O1-N2-C4-C5 84°; N2-C4-C5-C6 58°; C4-C5-C6-C7 57°; C5-C6-C7-C8 165°; N2-C4-O12-N13 -69°", "delta_e_kj_per_mol": 0.0}
{"conformer": "2", "shape": "O1-N2-C4-C5 108°; N2-C4-C5-C6 -60°; C4-C5-C6-C7 179°; C5-C6-C7-C8 -66°; N2-C4-O12-N13 -73°", "delta_e_kj_per_mol": 4.4}
{"conformer": "3", "shape": "O1-N2-C4-C5 14°; N2-C4-C5-C6 84°; C4-C5-C6-C7 -65°; C5-C6-C7-C8 -173°; N2-C4-O12-N13 -87°", "delta_e_kj_per_mol": 9.0}
{"conformer": "4", "shape": "O1-N2-C4-C5 5°; N2-C4-C5-C6 88°; C4-C5-C6-C7 -64°; C5-C6-C7-C8 -174°; N2-C4-O12-N13 67°", "delta_e_kj_per_mol": 9.3}
{"conformer": "5", "shape": "O1-N2-C4-C5 -173°; N2-C4-C5-C6 89°; C4-C5-C6-C7 -64°; C5-C6-C7-C8 -174°; N2-C4-O12-N13 68°", "delta_e_kj_per_mol": 17.0}